Heats of reaction, calculated (gas phase, 298.15 K, ±2 kJ/mol)

reaction: ΔH (kJ/mol), Gibbs energy of reaction (kJ/mol)
CC(N=O)[N+](=O)[O-] + 3 hydrogen ([H][H]) = CC(N)N=O + 2 water (O): -472.2, -456.4
NCCC=NCCl + methane (C) = C=NCCl + CCCN: 44.3, 34.6
O=C(O)CC(CF)=NO + chlorine (ClCl) = O=C(O)C(Cl)C(CF)=NO + hydrogen chloride (Cl): -90.6, -87.2
CNc1cnncn1 + chlorine (ClCl) = CNc1ncnnc1Cl + hydrogen chloride (Cl): -130.1, -127.2
ONCc1nn[nH]n1 + chlorine (ClCl) = ONC(Cl)c1nn[nH]n1 + hydrogen chloride (Cl): -122.0, -117.9
O=Cc1cnc(F)nc1 + hydrogen ([H][H]) = OCc1cnc(F)nc1: -66.2, -31.4